Enthalpies of homolysis (computed, gas phase, 298.15 K, machine-learned potential, ±2 kJ/mol)

CN(C)C1CCC(=O)O1

{"bond": "C-H", "radicals_formed": "CN(C)C1[CH]CC(=O)O1 + hydrogen atom ([H])", "enthalpy_of_homolysis_kj_per_mol": 411.1}
{"bond": "C-H", "radicals_formed": "[CH2]N(C)C1CCC(=O)O1 + hydrogen atom ([H])", "enthalpy_of_homolysis_kj_per_mol": 396.1}
{"bond": "C-H", "radicals_formed": "CN(C)C1C[CH]C(=O)O1 + hydrogen atom ([H])", "enthalpy_of_homolysis_kj_per_mol": 395.5}
{"bond": "C-H", "radicals_formed": "CN(C)[C]1CCC(=O)O1 + hydrogen atom ([H])", "enthalpy_of_homolysis_kj_per_mol": 394.2}
{"bond": "C-N", "radicals_formed": "C[N]C + O=C1CC[CH]O1", "enthalpy_of_homolysis_kj_per_mol": 348.3}
{"bond": "C-N", "radicals_formed": "methyl radical ([CH3]) + C[N]C1CCC(=O)O1", "enthalpy_of_homolysis_kj_per_mol": 339.7}

COC(=O)C1CC(Br)OC1=O

{"bond": "C-O", "radicals_formed": "methoxy radical (C[O]) + O=[C]C1CC(Br)OC1=O", "enthalpy_of_homolysis_kj_per_mol": 429.7}
{"bond": "C-H", "radicals_formed": "[CH2]OC(=O)C1CC(Br)OC1=O + hydrogen atom ([H])", "enthalpy_of_homolysis_kj_per_mol": 419.5}
{"bond": "C-H", "radicals_formed": "COC(=O)C1[CH]C(Br)OC1=O + hydrogen atom ([H])", "enthalpy_of_homolysis_kj_per_mol": 416.8}
{"bond": "C-H", "radicals_formed": "COC(=O)C1C[C](Br)OC1=O + hydrogen atom ([H])", "enthalpy_of_homolysis_kj_per_mol": 413.7}
{"bond": "C-H", "radicals_formed": "COC(=O)[C]1CC(Br)OC1=O + hydrogen atom ([H])", "enthalpy_of_homolysis_kj_per_mol": 391.1}
{"bond": "C-O", "radicals_formed": "methyl radical ([CH3]) + [O]C(=O)C1CC(Br)OC1=O", "enthalpy_of_homolysis_kj_per_mol": 379.6}
{"bond": "C-C", "radicals_formed": "CO[C]=O + O=C1[CH]CC(Br)O1", "enthalpy_of_homolysis_kj_per_mol": 362.9}
{"bond": "C-Br", "radicals_formed": "COC(=O)C1C[CH]OC1=O + bromine atom ([Br])", "enthalpy_of_homolysis_kj_per_mol": 288.3}

COC(=O)C1CC(C#N)C(=O)O1

{"bond": "C-C", "radicals_formed": "COC(=O)C1C[CH]C(=O)O1 + [C]#N", "enthalpy_of_homolysis_kj_per_mol": 463.4}
{"bond": "C-O", "radicals_formed": "methoxy radical (C[O]) + N#CC1CC([C]=O)OC1=O", "enthalpy_of_homolysis_kj_per_mol": 428.8}
{"bond": "C-H", "radicals_formed": "COC(=O)C1[CH]C(C#N)C(=O)O1 + hydrogen atom ([H])", "enthalpy_of_homolysis_kj_per_mol": 424.7}
{"bond": "C-H", "radicals_formed": "[CH2]OC(=O)C1CC(C#N)C(=O)O1 + hydrogen atom ([H])", "enthalpy_of_homolysis_kj_per_mol": 424.2}
{"bond": "C-O", "radicals_formed": "methyl radical ([CH3]) + N#CC1CC(C([O])=O)OC1=O", "enthalpy_of_homolysis_kj_per_mol": 382.5}
{"bond": "C-H", "radicals_formed": "COC(=O)[C]1CC(C#N)C(=O)O1 + hydrogen atom ([H])", "enthalpy_of_homolysis_kj_per_mol": 380.2}
{"bond": "C-C", "radicals_formed": "CO[C]=O + N#CC1C[CH]OC1=O", "enthalpy_of_homolysis_kj_per_mol": 374.2}
{"bond": "C-H", "radicals_formed": "COC(=O)C1C[C](C#N)C(=O)O1 + hydrogen atom ([H])", "enthalpy_of_homolysis_kj_per_mol": 373.0}